**Tautomeric equilibria (computed, isolated molecules, 298.15 K, ±0.02 eV)**

{"tautomer_a": "CCCC(=O)OC[N+](=O)[O-]", "tautomer_b": "CCC=C(O)OC[N+](=O)[O-]", "delta_h_a_to_b_ev": 1.118, "delta_g_a_to_b_ev": 1.120}
{"tautomer_a": "CCCC(=O)OC[N+](=O)[O-]", "tautomer_b": "CCC=C(O)OC=[N+]([O-])O", "delta_h_a_to_b_ev": 1.716, "delta_g_a_to_b_ev": 1.712}
{"tautomer_a": "CCCC(=O)OC[N+](=O)[O-]", "tautomer_b": "CCCC(=O)OC=[N+]([O-])O", "delta_h_a_to_b_ev": 0.727, "delta_g_a_to_b_ev": 0.701}
{"tautomer_a": "CCCC(=O)OCc1ccccc1", "tautomer_b": "CCC=C(O)OCc1ccccc1", "delta_h_a_to_b_ev": 1.143, "delta_g_a_to_b_ev": 1.120}
{"tautomer_a": "CCCOC(=O)CBr", "tautomer_b": "CCCOC(O)=CBr", "delta_h_a_to_b_ev": 1.051, "delta_g_a_to_b_ev": 1.051}
{"tautomer_a": "CCCOC(=O)CC", "tautomer_b": "CC=C(O)OCCC", "delta_h_a_to_b_ev": 1.109, "delta_g_a_to_b_ev": 1.103}
{"tautomer_a": "CCCOC(=O)CC(=O)OC", "tautomer_b": "CCCOC(O)=CC(=O)OC", "delta_h_a_to_b_ev": 0.397, "delta_g_a_to_b_ev": 0.421}
{"tautomer_a": "CCCOC(=O)CC(=O)OC", "tautomer_b": "CCCOC(=O)C=C(O)OC", "delta_h_a_to_b_ev": 0.400, "delta_g_a_to_b_ev": 0.430}
{"tautomer_a": "CCCOC(=O)CC(F)(F)F", "tautomer_b": "CCCOC(O)=CC(F)(F)F", "delta_h_a_to_b_ev": 0.955, "delta_g_a_to_b_ev": 0.965}
{"tautomer_a": "CCCOC(=O)CC(N)=O", "tautomer_b": "CCCOC(=O)CC(=N)O", "delta_h_a_to_b_ev": 0.562, "delta_g_a_to_b_ev": 0.564}
{"tautomer_a": "CCCOC(=O)CC(N)=O", "tautomer_b": "CCCOC(O)=CC(=N)O", "delta_h_a_to_b_ev": 1.036, "delta_g_a_to_b_ev": 1.074}
{"tautomer_a": "CCCOC(=O)CC(N)=O", "tautomer_b": "CCCOC(=O)C=C(N)O", "delta_h_a_to_b_ev": 0.316, "delta_g_a_to_b_ev": 0.352}
{"tautomer_a": "CCCOC(=O)CC=O", "tautomer_b": "CCCOC(=O)C=CO", "delta_h_a_to_b_ev": -0.154, "delta_g_a_to_b_ev": -0.114}
{"tautomer_a": "CCCOC(=O)CCN", "tautomer_b": "CCCOC(O)=CCN", "delta_h_a_to_b_ev": 0.964, "delta_g_a_to_b_ev": 0.995}
{"tautomer_a": "CCCOC(=O)CF", "tautomer_b": "CCCOC(O)=CF", "delta_h_a_to_b_ev": 1.143, "delta_g_a_to_b_ev": 1.165}
{"tautomer_a": "CCCOC(=O)CO", "tautomer_b": "CCCOC(O)=CO", "delta_h_a_to_b_ev": 1.210, "delta_g_a_to_b_ev": 1.171}
{"tautomer_a": "CCCOC(=O)CO", "tautomer_b": "CCCOC(O)C=O", "delta_h_a_to_b_ev": 0.808, "delta_g_a_to_b_ev": 0.808}
{"tautomer_a": "CCCOC(=O)CP(=O)(OC)OC", "tautomer_b": "CCCOC(O)=CP(=O)(OC)OC", "delta_h_a_to_b_ev": 0.545, "delta_g_a_to_b_ev": 0.564}